# Conformers (calculated, gas phase, atoms numbered as in the SMILES, hydrogens last, ±0.004 eV)

## O=C1CC[C@H](Cc2ccccc2)C[C@@H]1S

conformer: shape | energy above the lowest (eV)
- 1: C4-C5-C6-C7 62°; C5-C6-C7-C8 -104°; C13-C14-S15-H31 -122° | 0.000
- 2: C4-C5-C6-C7 174°; C5-C6-C7-C8 102°; C13-C14-S15-H31 -122° | 0.002
- 3: C4-C5-C6-C7 63°; C5-C6-C7-C8 74°; C13-C14-S15-H31 58° | 0.046
- 4: C4-C5-C6-C7 -62°; C5-C6-C7-C8 -89°; C13-C14-S15-H31 58° | 0.079
- 5: C4-C5-C6-C7 65°; C5-C6-C7-C8 -108°; C13-C14-S15-H31 -146° | 0.161

## O=C1CC[C@H](Cc2ccccc2)C[C@H]1[N+](=O)[O-]

- 1: C4-C5-C6-C7 62°; C5-C6-C7-C8 -106°; C13-C14-N15-O16 143° | 0.000
- 2: C4-C5-C6-C7 176°; C5-C6-C7-C8 109°; C13-C14-N15-O16 -44° | 0.009
- 3: C4-C5-C6-C7 179°; C5-C6-C7-C8 106°; C13-C14-N15-O16 -145° | 0.051